**Reaction enthalpies from bond strengths (calculated, gas phase, 298.15 K, bond dissociation enthalpies in kJ/mol, machine-learned potential, ±2 kJ/mol)**

N#CCNC(=O)C(N)C(N)=O + OO -> N#CCNO + NC(=O)C(N)C(=O)O: ΔH -100.2 kJ/mol
  broken: N-C in N#CCNC(=O)C(N)C(N)=O 436.1, O-O in OO 209.5
  formed: N-O in N#CCNO 267.2, C-O in NC(=O)C(N)C(=O)O 478.6